Proton affinities (computed, gas phase, 298.15 K, from a machine-learned potential, ±1.7 kJ/mol):

O=C=CCS

{"ion_formed": "O=C=CC[SH2+]", "atom": "S", "proton_affinity_kj_per_mol": 784}
{"ion_formed": "[OH+]=C=CCS", "atom": "O", "proton_affinity_kj_per_mol": 672}

O=C=CC[SiH3]

{"ion_formed": "[OH+]=C=CC[SiH3]", "atom": "O", "proton_affinity_kj_per_mol": 692}

O=C=CCc1ccc(Cl)cc1

{"ion_formed": "[OH+]=C=CCc1ccc(Cl)cc1", "atom": "O", "proton_affinity_kj_per_mol": 700}